## Interaction energies, computed (gas phase, molecules kept rigid in the shapes that they have in contact, zero with the same shapes far apart, from a machine-learned potential, ±0.4 kJ/mol)

### CS[C@@H]1CO1 and thiophene (c1ccsc1), S···S

{"distance_angstrom": 3.28, "energy_kj_per_mol": -9}
{"distance_angstrom": 3.48, "energy_kj_per_mol": -17}
{"distance_angstrom": 3.68, "energy_kj_per_mol": -19}
{"distance_angstrom": 3.88, "energy_kj_per_mol": -18}
{"distance_angstrom": 4.08, "energy_kj_per_mol": -15}
{"distance_angstrom": 4.38, "energy_kj_per_mol": -12}
{"distance_angstrom": 4.68, "energy_kj_per_mol": -9}
{"distance_angstrom": 5.18, "energy_kj_per_mol": -5}
{"distance_angstrom": 5.68, "energy_kj_per_mol": -3}
{"distance_angstrom": 6.68, "energy_kj_per_mol": -1}
{"distance_angstrom": 7.68, "energy_kj_per_mol": -1}
{"distance_angstrom": 9.68, "energy_kj_per_mol": 0}

### CC(=S)[N+](=O)[O-] and N-methylacetamide (CNC(C)=O), C···O

{"distance_angstrom": 2.48, "energy_kj_per_mol": -23}
{"distance_angstrom": 2.68, "energy_kj_per_mol": -38}
{"distance_angstrom": 2.88, "energy_kj_per_mol": -41}
{"distance_angstrom": 3.08, "energy_kj_per_mol": -39}
{"distance_angstrom": 3.28, "energy_kj_per_mol": -35}
{"distance_angstrom": 3.58, "energy_kj_per_mol": -28}
{"distance_angstrom": 3.88, "energy_kj_per_mol": -21}
{"distance_angstrom": 4.38, "energy_kj_per_mol": -14}
{"distance_angstrom": 4.88, "energy_kj_per_mol": -9}
{"distance_angstrom": 5.88, "energy_kj_per_mol": -5}
{"distance_angstrom": 6.88, "energy_kj_per_mol": -3}
{"distance_angstrom": 8.88, "energy_kj_per_mol": -1}